**Conformers of NNc1c(Br)ncc(/N=C\[C@@H](O)c2nc[nH]n2)c1/C(Cl)=C\C(=O)O (computed, gas phase, atoms numbered as in the SMILES, hydrogens last, from a machine-learned potential, ±0.4 kJ/mol)**

conformer  shape                                                                                                                                                                 energy above the lowest (kJ/mol)
1          H25-N1-N2-C3 26°; N1-N2-C3-C4 -140°; C7-C8-N9-C10 61°; N9-C10-C11-O12 17°; C10-C11-O12-H31 57°; hydrogen bond O12-H···O23 1.84 Å; hydrogen bond O24-H···N17 1.86 Å    0.00
2          H25-N1-N2-C3 142°; N1-N2-C3-C4 145°; C7-C8-N9-C10 -57°; N9-C10-C11-O12 106°; C10-C11-O12-H31 90°; hydrogen bond O12-H···N17 2.26 Å; hydrogen bond O24-H···N14 1.85 Å  0.13
3          H25-N1-N2-C3 94°; N1-N2-C3-C4 67°; C7-C8-N9-C10 -57°; N9-C10-C11-O12 110°; C10-C11-O12-H31 85°; hydrogen bond O24-H···N17 1.89 Å                                      18.33
4          H25-N1-N2-C3 -88°; N1-N2-C3-C4 -139°; C7-C8-N9-C10 71°; N9-C10-C11-O12 129°; C10-C11-O12-H31 133°; hydrogen bond O12-H···N14 2.07 Å                                   20.47
5          H25-N1-N2-C3 146°; N1-N2-C3-C4 148°; C7-C8-N9-C10 69°; N9-C10-C11-O12 126°; C10-C11-O12-H31 125°; hydrogen bond O12-H···N17 2.09 Å                                    22.14